Conformers, calculated (gas phase, atoms numbered as in the SMILES, hydrogens last, ±0.1 kcal/mol)

C#CC[C@H](O)CC(C)(C)C:

{"conformer": "1", "shape": "C2-C3-C4-O5 -56°; C3-C4-O5-H15 52°; C3-C4-C6-C7 -169°; C4-C6-C7-C8 173°", "energy_above_the_lowest_kcal_per_mol": 0.00}
{"conformer": "2", "shape": "C2-C3-C4-O5 63°; C3-C4-O5-H15 -59°; C3-C4-C6-C7 -163°; C4-C6-C7-C8 -179°", "energy_above_the_lowest_kcal_per_mol": 0.80}
{"conformer": "3", "shape": "C2-C3-C4-O5 -60°; C3-C4-O5-H15 53°; C3-C4-C6-C7 -100°; C4-C6-C7-C8 175°", "energy_above_the_lowest_kcal_per_mol": 1.06}
{"conformer": "4", "shape": "C2-C3-C4-O5 -168°; C3-C4-O5-H15 -80°; C3-C4-C6-C7 -165°; C4-C6-C7-C8 178°", "energy_above_the_lowest_kcal_per_mol": 1.56}
{"conformer": "5", "shape": "C2-C3-C4-O5 66°; C3-C4-O5-H15 -62°; C3-C4-C6-C7 -64°; C4-C6-C7-C8 -161°", "energy_above_the_lowest_kcal_per_mol": 1.80}

C#CC[C@H](O)CC(F)(F)F:

{"conformer": "1", "shape": "C2-C3-C4-O5 -175°; C3-C4-O5-H15 -180°; C3-C4-C6-C7 -167°; C4-C6-C7-F8 -176°", "energy_above_the_lowest_kcal_per_mol": 0.00}
{"conformer": "2", "shape": "C2-C3-C4-O5 -56°; C3-C4-O5-H15 52°; C3-C4-C6-C7 -69°; C4-C6-C7-F8 68°", "energy_above_the_lowest_kcal_per_mol": 0.34}
{"conformer": "3", "shape": "C2-C3-C4-O5 60°; C3-C4-O5-H15 -51°; C3-C4-C6-C7 -66°; C4-C6-C7-F8 -169°", "energy_above_the_lowest_kcal_per_mol": 0.50}
{"conformer": "4", "shape": "C2-C3-C4-O5 -58°; C3-C4-O5-H15 57°; C3-C4-C6-C7 -168°; C4-C6-C7-F8 -68°", "energy_above_the_lowest_kcal_per_mol": 1.05}
{"conformer": "5", "shape": "C2-C3-C4-O5 69°; C3-C4-O5-H15 -178°; C3-C4-C6-C7 -165°; C4-C6-C7-F8 -56°", "energy_above_the_lowest_kcal_per_mol": 1.18}

C#CC[C@H](O)CC(F)F:

{"conformer": "1", "shape": "C2-C3-C4-O5 -58°; C3-C4-O5-H14 55°; C3-C4-C6-C7 -179°; C4-C6-C7-F8 -179°", "energy_above_the_lowest_kcal_per_mol": 0.00}
{"conformer": "2", "shape": "C2-C3-C4-O5 59°; C3-C4-O5-H14 -50°; C3-C4-C6-C7 -176°; C4-C6-C7-F8 66°", "energy_above_the_lowest_kcal_per_mol": 0.61}
{"conformer": "3", "shape": "C2-C3-C4-O5 -60°; C3-C4-O5-H14 53°; C3-C4-C6-C7 66°; C4-C6-C7-F8 170°", "energy_above_the_lowest_kcal_per_mol": 1.09}
{"conformer": "4", "shape": "C2-C3-C4-O5 60°; C3-C4-O5-H14 -52°; C3-C4-C6-C7 -68°; C4-C6-C7-F8 69°", "energy_above_the_lowest_kcal_per_mol": 2.08}
{"conformer": "5", "shape": "C2-C3-C4-O5 -57°; C3-C4-O5-H14 55°; C3-C4-C6-C7 -62°; C4-C6-C7-F8 -175°", "energy_above_the_lowest_kcal_per_mol": 2.10}

C#CC[C@H](O)CN:

{"conformer": "1", "shape": "C2-C3-C4-O5 -176°; C3-C4-O5-H12 -161°; C3-C4-C6-N7 173°; C4-C6-N7-H15 79°; hydrogen bond O5-H···N7 2.17 Å", "energy_above_the_lowest_kcal_per_mol": 0.00}
{"conformer": "2", "shape": "C2-C3-C4-O5 -57°; C3-C4-O5-H12 50°; C3-C4-C6-N7 59°; C4-C6-N7-H15 -180°", "energy_above_the_lowest_kcal_per_mol": 0.94}
{"conformer": "3", "shape": "C2-C3-C4-O5 67°; C3-C4-O5-H12 -97°; C3-C4-C6-N7 83°; C4-C6-N7-H15 -79°; hydrogen bond O5-H···N7 2.05 Å", "energy_above_the_lowest_kcal_per_mol": 1.22}
{"conformer": "4", "shape": "C2-C3-C4-O5 -58°; C3-C4-O5-H12 55°; C3-C4-C6-N7 -179°; C4-C6-N7-H15 62°", "energy_above_the_lowest_kcal_per_mol": 1.27}
{"conformer": "5", "shape": "C2-C3-C4-O5 -58°; C3-C4-O5-H12 58°; C3-C4-C6-N7 -175°; C4-C6-N7-H15 -60°", "energy_above_the_lowest_kcal_per_mol": 1.29}

C#CC[C@H](O)COc1ccccc1:

{"conformer": "1", "shape": "C2-C3-C4-O5 -176°; C3-C4-O5-H18 -171°; C3-C4-C6-O7 177°; C4-C6-O7-C8 -178°; C6-O7-C8-C9 179°", "energy_above_the_lowest_kcal_per_mol": 0.00}
{"conformer": "2", "shape": "C2-C3-C4-O5 -173°; C3-C4-O5-H18 -78°; C3-C4-C6-O7 65°; C4-C6-O7-C8 177°; C6-O7-C8-C9 2°", "energy_above_the_lowest_kcal_per_mol": 0.23}
{"conformer": "3", "shape": "C2-C3-C4-O5 -174°; C3-C4-O5-H18 -78°; C3-C4-C6-O7 65°; C4-C6-O7-C8 180°; C6-O7-C8-C9 -180°", "energy_above_the_lowest_kcal_per_mol": 0.24}
{"conformer": "4", "shape": "C2-C3-C4-O5 -58°; C3-C4-O5-H18 52°; C3-C4-C6-O7 -62°; C4-C6-O7-C8 -179°; C6-O7-C8-C9 179°", "energy_above_the_lowest_kcal_per_mol": 0.57}